**Calculated geometry and vibrations (gas phase, Å, at the energy minimum)**

CS[C@@H](C)COC(C)=O, C6H12O2S:

Vibrational wavenumbers, cm⁻¹: 39, 47, 62, 81, 91, 151, 191, 231, 254, 287, 326, 357, 436, 477, 611, 658, 730, 762, 848, 914, 946, 974, 979, 999, 1052, 1069, 1073, 1148, 1175, 1258, 1274, 1313, 1358, 1368, 1402, 1411, 1424, 1476, 1480, 1483, 1488, 1491, 1503, 1507, 1795, 3038, 3050, 3067, 3067, 3090, 3114, 3135, 3140, 3142, 3148, 3152, 3182
Zero-point energy: 463 kJ/mol
Entropy at 298.15 K (vibrations below 60 cm^-1 counted as 60): 452.8 J/(mol K)
Rotational constants (GHz): 2.477, 0.755, 0.632

21
CS[C@@H](C)COC(C)=O
H 2.865 -1.284 -0.177
H -1.496 -1.155 -2.277
H -1.398 3.246 0.585
H 2.827 -3.052 -0.066
H -1.937 2.657 2.149
C -1.061 2.812 1.524
O 0.738 1.213 1.563
O -1.233 0.647 0.639
H 0.907 0.094 -0.847
H -1.301 0.577 -1.994
H -0.362 3.478 2.016
H -1.559 -1.309 0.252
H 1.864 -2.081 1.057
C -0.694 -0.658 0.356
C 2.237 -2.145 0.038
C -0.763 -0.359 -2.139
S 0.898 -2.264 -1.164
C 0.113 -0.649 -0.931
C -0.393 1.495 1.261
H -0.164 -0.285 -3.044
H -0.089 -0.977 1.201

CSC[C@@H](C)C#N, C5H9NS:

Vibrational wavenumbers, cm⁻¹: 41, 90, 143, 171, 208, 229, 247, 330, 381, 505, 549, 726, 791, 811, 855, 937, 974, 984, 1074, 1097, 1143, 1241, 1277, 1345, 1355, 1362, 1416, 1464, 1478, 1491, 1505, 1510, 2288, 3044, 3052, 3054, 3062, 3112, 3131, 3134, 3147, 3148
Zero-point energy: 346 kJ/mol
Entropy at 298.15 K (vibrations below 60 cm^-1 counted as 60): 388.3 J/(mol K)
Rotational constants (GHz): 4.218, 1.123, 1.027

16
CSC[C@@H](C)C#N
H 1.991 1.198 0.614
H -0.726 -1.788 0.301
H -1.229 0.877 -2.300
H 3.326 0.132 1.059
C -0.211 -0.861 0.555
C -0.812 0.297 -0.255
C -2.181 0.533 0.220
C -0.811 0.031 -1.759
S 1.537 -1.158 0.238
C 2.247 0.257 1.096
H -1.408 -0.851 -1.986
H 1.929 0.272 2.136
H -0.351 -0.688 1.622
H 0.208 -0.139 -2.095
N -3.264 0.683 0.599
H -0.245 1.206 -0.046

CSC[C@@H](C)F, C4H9FS:

Vibrational wavenumbers, cm⁻¹: 53, 99, 163, 206, 226, 296, 373, 391, 466, 726, 795, 830, 881, 954, 975, 985, 1091, 1101, 1172, 1248, 1268, 1361, 1370, 1395, 1424, 1467, 1478, 1492, 1499, 1505, 3045, 3050, 3055, 3065, 3116, 3133, 3134, 3145, 3148
Zero-point energy: 330 kJ/mol
Entropy at 298.15 K (vibrations below 60 cm^-1 counted as 60): 368.1 J/(mol K)
Rotational constants (GHz): 5.011, 1.531, 1.394

15
CSC[C@@H](C)F
S -0.404 -0.876 -1.458
F 1.182 0.269 2.012
H 0.111 1.474 -1.788
C 0.184 0.216 1.032
H -1.932 -0.088 0.972
C 0.316 0.541 -2.308
H -0.143 0.582 -3.293
H 1.389 0.408 -2.423
H -1.095 -0.987 2.250
C -1.135 -0.040 1.712
H 0.470 -1.844 0.506
C 0.589 -0.863 0.046
H 0.187 1.192 0.543
H 1.639 -0.740 -0.221
H -1.356 0.756 2.419